Calculated conformers (isolated molecules, atoms numbered as in the SMILES, hydrogens last, ±0.4 kJ/mol)

C=C(C)C[P@H][C@@H]1CO1

{"conformer": "1", "shape": "C1-C2-C4-P5 -96°; C2-C4-P5-C6 57°; C4-P5-C6-C7 145°", "energy_above_the_lowest_kj_per_mol": 0.00}
{"conformer": "2", "shape": "C1-C2-C4-P5 120°; C2-C4-P5-C6 -94°; C4-P5-C6-C7 46°", "energy_above_the_lowest_kj_per_mol": 1.75}
{"conformer": "3", "shape": "C1-C2-C4-P5 -104°; C2-C4-P5-C6 174°; C4-P5-C6-C7 151°", "energy_above_the_lowest_kj_per_mol": 3.70}
{"conformer": "4", "shape": "C1-C2-C4-P5 101°; C2-C4-P5-C6 166°; C4-P5-C6-C7 150°", "energy_above_the_lowest_kj_per_mol": 6.51}
{"conformer": "5", "shape": "C1-C2-C4-P5 -101°; C2-C4-P5-C6 55°; C4-P5-C6-C7 -88°", "energy_above_the_lowest_kj_per_mol": 7.11}

19
C=C(C)C[P@H][C@@H]1CO1 conformer 1, 0.00 kJ/mol
C 0.747 -1.749 -0.604
C 1.220 -0.751 0.147
C 2.539 -0.093 -0.135
C 0.450 -0.219 1.318
P -0.583 1.293 0.988
C -1.610 0.636 -0.374
C -3.008 1.063 -0.490
O -2.688 -0.195 0.097
H -0.201 -2.219 -0.378
H 1.299 -2.118 -1.458
H 2.424 0.985 -0.253
H 2.994 -0.492 -1.039
H 3.226 -0.252 0.698
H 1.119 0.039 2.141
H -0.256 -0.962 1.695
H 0.336 1.981 0.160
H -1.122 0.245 -1.259
H -3.494 1.002 -1.455
H -3.393 1.803 0.200

19
C=C(C)C[P@H][C@@H]1CO1 conformer 2, 1.75 kJ/mol
C -1.023 1.779 -0.274
C 0.195 1.336 0.047
C 1.438 1.911 -0.564
C 0.387 0.255 1.072
P 1.220 -1.272 0.419
C -0.220 -2.313 -0.032
C -1.374 -1.806 -0.776
O -1.486 -2.132 0.614
H -1.158 2.570 -0.999
H -1.910 1.368 0.191
H 1.199 2.697 -1.277
H 2.082 2.330 0.211
H 2.016 1.139 -1.073
H -0.558 -0.022 1.538
H 1.060 0.617 1.854
H 1.428 -1.880 1.677
H 0.043 -3.356 -0.183
H -1.433 -0.749 -1.001
H -1.907 -2.472 -1.443

19
C=C(C)C[P@H][C@@H]1CO1 conformer 3, 3.70 kJ/mol
C 0.973 1.045 -2.463
C 0.188 1.182 -1.391
C -1.095 1.956 -1.429
C 0.540 0.540 -0.081
P -0.516 -0.958 0.227
C 0.294 -1.542 1.759
C -0.487 -2.286 2.752
O -0.204 -0.903 2.947
H 1.898 0.486 -2.412
H 0.710 1.492 -3.411
H -1.935 1.331 -1.122
H -1.295 2.341 -2.427
H -1.052 2.796 -0.734
H 0.335 1.223 0.747
H 1.596 0.270 -0.048
H 0.177 -1.827 -0.648
H 1.371 -1.677 1.763
H 0.027 -2.955 3.430
H -1.524 -2.513 2.541

19
C=C(C)C[P@H][C@@H]1CO1 conformer 4, 6.51 kJ/mol
C 2.764 -0.791 0.215
C 1.752 0.007 0.562
C 1.684 0.667 1.908
C 0.610 0.278 -0.375
P -0.893 -0.732 0.051
C -2.115 0.170 -0.970
C -3.265 -0.549 -1.528
O -2.138 -0.249 -2.346
H 3.575 -0.995 0.901
H 2.803 -1.258 -0.759
H 1.625 1.752 1.799
H 0.796 0.354 2.459
H 2.560 0.428 2.507
H 0.877 -0.006 -1.393
H 0.353 1.339 -0.373
H -1.227 -0.068 1.256
H -2.207 1.245 -0.849
H -3.392 -1.598 -1.295
H -4.162 0.006 -1.770

CC(=O)N/C=C/OCC(C)C

{"conformer": "1", "shape": "C1-C2-N4-C5 179°; C2-N4-C5-C6 -178°; C5-C6-O7-C8 1°; C6-O7-C8-C9 -180°; O7-C8-C9-C10 176°", "energy_above_the_lowest_kj_per_mol": 0.00}
{"conformer": "2", "shape": "C1-C2-N4-C5 -178°; C2-N4-C5-C6 179°; C5-C6-O7-C8 -1°; C6-O7-C8-C9 -179°; O7-C8-C9-C10 -62°", "energy_above_the_lowest_kj_per_mol": 1.51}
{"conformer": "3", "shape": "C1-C2-N4-C5 179°; C2-N4-C5-C6 -175°; C5-C6-O7-C8 -1°; C6-O7-C8-C9 -79°; O7-C8-C9-C10 178°", "energy_above_the_lowest_kj_per_mol": 4.71}
{"conformer": "4", "shape": "C1-C2-N4-C5 180°; C2-N4-C5-C6 1°; C5-C6-O7-C8 0°; C6-O7-C8-C9 -180°; O7-C8-C9-C10 -175°", "energy_above_the_lowest_kj_per_mol": 6.19}
{"conformer": "5", "shape": "C1-C2-N4-C5 -179°; C2-N4-C5-C6 -1°; C5-C6-O7-C8 0°; C6-O7-C8-C9 -180°; O7-C8-C9-C10 -63°", "energy_above_the_lowest_kj_per_mol": 7.56}

CC(=O)N/C=C\OCC(C)C

{"conformer": "1", "shape": "C1-C2-N4-C5 -178°; C2-N4-C5-C6 -179°; C5-C6-O7-C8 157°; C6-O7-C8-C9 -71°; O7-C8-C9-C10 -57°", "energy_above_the_lowest_kj_per_mol": 0.00}
{"conformer": "2", "shape": "C1-C2-N4-C5 179°; C2-N4-C5-C6 179°; C5-C6-O7-C8 -167°; C6-O7-C8-C9 -178°; O7-C8-C9-C10 -175°", "energy_above_the_lowest_kj_per_mol": 0.96}
{"conformer": "3", "shape": "C1-C2-N4-C5 178°; C2-N4-C5-C6 -178°; C5-C6-O7-C8 162°; C6-O7-C8-C9 178°; O7-C8-C9-C10 62°", "energy_above_the_lowest_kj_per_mol": 1.10}
{"conformer": "4", "shape": "C1-C2-N4-C5 -178°; C2-N4-C5-C6 178°; C5-C6-O7-C8 -164°; C6-O7-C8-C9 97°; O7-C8-C9-C10 -62°", "energy_above_the_lowest_kj_per_mol": 3.72}
{"conformer": "5", "shape": "C1-C2-N4-C5 178°; C2-N4-C5-C6 -175°; C5-C6-O7-C8 155°; C6-O7-C8-C9 -98°; O7-C8-C9-C10 -62°", "energy_above_the_lowest_kj_per_mol": 5.59}

C[Si](C)(C)C[C@](O)(C#N)CC(=O)O

{"conformer": "1", "shape": "C1-Si2-C5-C6 46°; Si2-C5-C6-O7 43°; C5-C6-O7-H25 70°; C5-C6-C10-C11 -66°; C6-C10-C11-O12 -22°; hydrogen bond O7-H···O12 1.99 Å", "energy_above_the_lowest_kj_per_mol": 0.00}
{"conformer": "2", "shape": "C1-Si2-C5-C6 162°; Si2-C5-C6-O7 -64°; C5-C6-O7-H25 177°; C5-C6-C10-C11 180°; C6-C10-C11-O12 26°; hydrogen bond O7-H···O12 1.99 Å", "energy_above_the_lowest_kj_per_mol": 0.49}
{"conformer": "3", "shape": "C1-Si2-C5-C6 -154°; Si2-C5-C6-O7 66°; C5-C6-O7-H25 175°; C5-C6-C10-C11 173°; C6-C10-C11-O12 -143°", "energy_above_the_lowest_kj_per_mol": 7.08}
{"conformer": "4", "shape": "C1-Si2-C5-C6 -80°; Si2-C5-C6-O7 -64°; C5-C6-O7-H25 178°; C5-C6-C10-C11 170°; C6-C10-C11-O12 -141°", "energy_above_the_lowest_kj_per_mol": 10.10}
{"conformer": "5", "shape": "C1-Si2-C5-C6 -168°; Si2-C5-C6-O7 -173°; C5-C6-O7-H25 -41°; C5-C6-C10-C11 -61°; C6-C10-C11-O12 31°", "energy_above_the_lowest_kj_per_mol": 11.94}

CC(=O)c1ccc2c(Cl)c[nH]c2c1

{"conformer": "1", "shape": "C1-C2-C4-C5 0°", "energy_above_the_lowest_kj_per_mol": 0.00}
{"conformer": "2", "shape": "C1-C2-C4-C5 -180°", "energy_above_the_lowest_kj_per_mol": 2.79}

C[C@H](CC=O)OC(=O)CC1CCC1

{"conformer": "1", "shape": "C1-C2-C3-C4 174°; C2-C3-C4-O5 -8°; C1-C2-O6-C7 -88°; C2-O6-C7-O8 7°; O6-C7-C9-C10 73°", "energy_above_the_lowest_kj_per_mol": 0.00}
{"conformer": "2", "shape": "C1-C2-C3-C4 172°; C2-C3-C4-O5 -10°; C1-C2-O6-C7 -86°; C2-O6-C7-O8 3°; O6-C7-C9-C10 -176°", "energy_above_the_lowest_kj_per_mol": 1.64}
{"conformer": "3", "shape": "C1-C2-C3-C4 72°; C2-C3-C4-O5 4°; C1-C2-O6-C7 -82°; C2-O6-C7-O8 -1°; O6-C7-C9-C10 -177°", "energy_above_the_lowest_kj_per_mol": 2.75}
{"conformer": "4", "shape": "C1-C2-C3-C4 72°; C2-C3-C4-O5 2°; C1-C2-O6-C7 -161°; C2-O6-C7-O8 -1°; O6-C7-C9-C10 -178°", "energy_above_the_lowest_kj_per_mol": 3.92}
{"conformer": "5", "shape": "C1-C2-C3-C4 -59°; C2-C3-C4-O5 122°; C1-C2-O6-C7 -82°; C2-O6-C7-O8 -1°; O6-C7-C9-C10 -178°", "energy_above_the_lowest_kj_per_mol": 5.59}